Conformers, computed (isolated molecules, atoms numbered as in the SMILES, hydrogens last, ±0.4 kJ/mol)

**CN(CS(C)(=O)=O)C(=O)CC(C)(C)C**

| conformer | shape | energy above the lowest (kJ/mol) |
| --- | --- | --- |
| 1 | C1-N2-C3-S4 -86°; N2-C3-S4-C5 -72°; C1-N2-C8-O9 178°; N2-C8-C10-C11 99°; C8-C10-C11-C12 179° | 0.00 |
| 2 | C1-N2-C3-S4 -87°; N2-C3-S4-C5 -68°; C1-N2-C8-O9 -179°; N2-C8-C10-C11 -178°; C8-C10-C11-C12 61° | 1.14 |
| 3 | C1-N2-C3-S4 -82°; N2-C3-S4-C5 -70°; C1-N2-C8-O9 176°; N2-C8-C10-C11 175°; C8-C10-C11-C12 -61° | 1.41 |
| 4 | C1-N2-C3-S4 -87°; N2-C3-S4-C5 -68°; C1-N2-C8-O9 180°; N2-C8-C10-C11 -97°; C8-C10-C11-C12 -60° | 1.88 |
| 5 | C1-N2-C3-S4 -79°; N2-C3-S4-C5 -69°; C1-N2-C8-O9 174°; N2-C8-C10-C11 -107°; C8-C10-C11-C12 56° | 2.18 |

**CN(CS(C)(=O)=O)C(=O)CCC#N**

| conformer | shape | energy above the lowest (kJ/mol) |
| --- | --- | --- |
| 1 | C1-N2-C3-S4 79°; N2-C3-S4-C5 68°; C1-N2-C8-O9 -178°; N2-C8-C10-C11 -161°; C8-C10-C11-C12 65° | 0.00 |
| 2 | C1-N2-C3-S4 79°; N2-C3-S4-C5 72°; C1-N2-C8-O9 -173°; N2-C8-C10-C11 -179°; C8-C10-C11-C12 -179° | 1.87 |
| 3 | C1-N2-C3-S4 -81°; N2-C3-S4-C5 -76°; C1-N2-C8-O9 171°; N2-C8-C10-C11 -173°; C8-C10-C11-C12 71° | 5.57 |
| 4 | C1-N2-C3-S4 -84°; N2-C3-S4-C5 -105°; C1-N2-C8-O9 167°; N2-C8-C10-C11 86°; C8-C10-C11-C12 -179° | 9.14 |
| 5 | C1-N2-C3-S4 85°; N2-C3-S4-C5 84°; C1-N2-C8-O9 -173°; N2-C8-C10-C11 -84°; C8-C10-C11-C12 -180° | 10.60 |

**CN(CS(C)(=O)=O)C(=O)CCO**

| conformer | shape | energy above the lowest (kJ/mol) |
| --- | --- | --- |
| 1 | C1-N2-C3-S4 -81°; N2-C3-S4-C5 -73°; C1-N2-C8-O9 175°; N2-C8-C10-C11 176°; C8-C10-C11-O12 64°; hydrogen bond O12-H···O9 2.09 Å | 0.00 |
| 2 | C1-N2-C3-S4 78°; N2-C3-S4-C5 68°; C1-N2-C8-O9 -175°; N2-C8-C10-C11 -179°; C8-C10-C11-O12 61°; hydrogen bond O12-H···O9 2.09 Å | 0.18 |
| 3 | C1-N2-C3-S4 88°; N2-C3-S4-C5 106°; C1-N2-C8-O9 -169°; N2-C8-C10-C11 -95°; C8-C10-C11-O12 66°; hydrogen bond O12-H···O7 1.99 Å | 0.79 |
| 4 | C1-N2-C3-S4 -89°; N2-C3-S4-C5 64°; C1-N2-C8-O9 1°; N2-C8-C10-C11 -179°; C8-C10-C11-O12 -63°; hydrogen bond O12-H···O9 2.10 Å | 12.69 |

**CN(CS(C)(=O)=O)C(=O)CCc1ccccc1**

| conformer | shape | energy above the lowest (kJ/mol) |
| --- | --- | --- |
| 1 | C1-N2-C3-S4 -78°; N2-C3-S4-C5 -64°; C1-N2-C8-O9 179°; N2-C8-C10-C11 151°; C8-C10-C11-C12 -62° | 0.00 |
| 2 | C1-N2-C3-S4 -85°; N2-C3-S4-C5 -74°; C1-N2-C8-O9 180°; N2-C8-C10-C11 70°; C8-C10-C11-C12 47° | 3.00 |
| 3 | C1-N2-C3-S4 86°; N2-C3-S4-C5 79°; C1-N2-C8-O9 -178°; N2-C8-C10-C11 -72°; C8-C10-C11-C12 -52° | 3.79 |
| 4 | C1-N2-C3-S4 -80°; N2-C3-S4-C5 -72°; C1-N2-C8-O9 174°; N2-C8-C10-C11 178°; C8-C10-C11-C12 180° | 7.77 |

**CN(CS(C)(=O)=O)C(=O)CCl**

| conformer | shape | energy above the lowest (kJ/mol) |
| --- | --- | --- |
| 1 | C1-N2-C3-S4 -85°; N2-C3-S4-C5 -62°; C1-N2-C8-O9 -179°; N2-C8-C10-Cl11 78° | 0.00 |
| 2 | C1-N2-C3-S4 -87°; N2-C3-S4-C5 -70°; C1-N2-C8-O9 178°; N2-C8-C10-Cl11 -68° | 0.77 |
| 3 | C1-N2-C3-S4 79°; N2-C3-S4-C5 73°; C1-N2-C8-O9 -173°; N2-C8-C10-Cl11 -177° | 8.68 |
| 4 | C1-N2-C3-S4 -86°; N2-C3-S4-C5 -68°; C1-N2-C8-O9 -180°; N2-C8-C10-Cl11 -175° | 8.69 |
| 5 | C1-N2-C3-S4 -80°; N2-C3-S4-C5 -178°; C1-N2-C8-O9 -2°; N2-C8-C10-Cl11 67° | 10.95 |

**CN(CS(C)(=O)=O)C(=O)CN**

| conformer | shape | energy above the lowest (kJ/mol) |
| --- | --- | --- |
| 1 | C1-N2-C3-S4 -87°; N2-C3-S4-C5 -67°; C1-N2-C8-O9 -180°; N2-C8-C10-N11 -175°; C8-C10-N11-H22 62° | 0.00 |
| 2 | C1-N2-C3-S4 -85°; N2-C3-S4-C5 -71°; C1-N2-C8-O9 177°; N2-C8-C10-N11 -179°; C8-C10-N11-H22 -60° | 0.49 |
| 3 | C1-N2-C3-S4 79°; N2-C3-S4-C5 69°; C1-N2-C8-O9 -176°; N2-C8-C10-N11 -166°; C8-C10-N11-H22 -31° | 2.95 |
| 4 | C1-N2-C3-S4 -85°; N2-C3-S4-C5 -70°; C1-N2-C8-O9 177°; N2-C8-C10-N11 -67°; C8-C10-N11-H22 -65° | 6.79 |
| 5 | C1-N2-C3-S4 85°; N2-C3-S4-C5 72°; C1-N2-C8-O9 -177°; N2-C8-C10-N11 -79°; C8-C10-N11-H22 57° | 9.39 |